Proton affinities (computed, gas phase, 298.15 K, machine-learned potential, ±0.6 kcal/mol)

C=COC(C=C)[Si](C)(C)C

ion formed: atom; proton affinity (kcal/mol)
- C=C[OH+]C(C=C)[Si](C)(C)C: O; 193.2

C=COC(C=C)c1ccc(C#N)cc1

- C=COC(C=C)c1ccc(C#[NH+])cc1: N; 196.6
- C=C[OH+]C(C=C)c1ccc(C#N)cc1: O; 187.6

C=COC(C=C)c1ccc(C(F)(F)F)cc1

- C=C[OH+]C(C=C)c1ccc(C(F)(F)F)cc1: O; 189.9

C=COC(C=C)c1ccc([N+](=O)[O-])cc1

- C=C[OH+]C(C=C)c1ccc([N+](=O)[O-])cc1: O; 186.7

C=COC(C=C)c1ccccc1

- C=C[OH+]C(C=C)c1ccccc1: O; 195.8

C=COC(Cl)C=C

- C=C[OH+]C(Cl)C=C: O; 180.0